Spiral of single atoms of H, H28, computed:

Start (Å):
H (-1.30, -0.04, -0.03); H (-1.08, -1.22, 0.07); H (0.14, -1.87, -0.05); H (1.29, -1.65, 0.04); H (2.34, -0.81, 0.02); H (2.57, 0.47, -0.01); H (2.11, 1.73, 0.03); H (1.16, 2.66, -0.14); H (0.03, 3.15, 0.06); H (-1.28, 3.17, -0.10); H (-2.50, 2.54, -0.09); H (-3.19, 1.46, 0.03); H (-3.65, 0.29, 0.02); H (-3.81, -0.96, -0.02); H (-3.35, -2.35, -0.02); H (-2.54, -3.37, -0.06); H (-1.35, -4.08, 0.05); H (-0.20, -4.44, -0.03); H (1.21, -4.46, 0.15); H (2.29, -4.03, -0.04); H (3.46, -3.29, -0.03); H (4.38, -2.26, 0.01); H (4.86, -1.08, -0.04); H (5.14, 0.15, -0.03); H (5.05, 1.50, -0.13); H (4.65, 2.82, -0.05); H (3.71, 3.88, 0.05); H (2.73, 4.83, 0.14)

Relaxed: 14 H2
Energy released: 28.1 eV, ±2%